Bonds broken and formed, calculated (isolated molecules, 298.15 K, bond dissociation enthalpies in kJ/mol, from a machine-learned potential, ±3 kJ/mol)

COC(=O)c1ccc2ccc(O)nc2c1 + CCl -> CO + COC(=O)c1ccc2ccc(Cl)nc2c1: ΔH 61.1 kJ/mol
  broken: O-C in COC(=O)c1ccc2ccc(O)nc2c1 481.9, C-Cl in CCl 349.7
  formed: O-C in CO 384.1, C-Cl in COC(=O)c1ccc2ccc(Cl)nc2c1 386.4

NC(=O)CC(=O)C(=O)CCCO + ClCl -> O=C(Cl)CCCO + NC(=O)CC(=O)Cl: ΔH -135.2 kJ/mol
  broken: C-C in NC(=O)CC(=O)C(=O)CCCO 327.9, Cl-Cl in ClCl 242.0
  formed: C-Cl in O=C(Cl)CCCO 355.0, C-Cl in NC(=O)CC(=O)Cl 350.1

COCNC(=O)c1cccc(C(=O)O)c1 + [H][H] -> O=C(O)c1cccc(C(=O)NCO)c1 + C: ΔH -100.7 kJ/mol
  broken: O-C in COCNC(=O)c1cccc(C(=O)O)c1 353.7, H-H in [H][H] 435.4
  formed: O-H in O=C(O)c1cccc(C(=O)NCO)c1 451.8, C-H in C 438.0